Computed electron affinities of radicals (isolated molecules, 298.15 K, machine-learned potential, ±2 kJ/mol)

radical: anion; electron affinity (kJ/mol)
- [CH2]C(=O)CC(F)C1CC1: [CH2-]C(=O)CC(F)C1CC1; 208.2
- CC(=O)[CH]C(F)C1CC1: CC(=O)[CH-]C(F)C1CC1; 209.9
- [CH2]C(=O)CC(F)CCl: [CH2-]C(=O)CC(F)CCl; 225.9
- CC(=O)[CH]C(F)CCl: CC(=O)[CH-]C(F)CCl; 235.2
- [CH2]C(=O)NC(F)CCO: [CH2-]C(=O)NC(F)CCO; 218.1
- CC(=O)[N]C(F)CCO: CC(=O)[N-]C(F)CCO; 350.0
- [CH2]C(=O)NCC(C)F: [CH2-]C(=O)NCC(C)F; 161.3
- CC(=O)[N]CC(C)F: CC(=O)[N-]CC(C)F; 279.7